Molecules relaxed and distorted: calculated positions (Å); atoms in the order of the SMILES, hydrogens last

**CP(C)CC(=O)C[C@@H](O)c1cccs1**

Relaxed:
Positions:
C1 1.359 -1.413 -0.643
P2 1.633 0.249 -1.366
C3 2.521 -0.226 -2.902
C4 -0.046 0.512 -2.139
C5 -1.122 0.541 -1.097
O6 -1.901 -0.389 -0.974
C7 -1.201 1.760 -0.202
C8 -1.788 1.453 1.179
O9 -3.111 0.981 1.080
C10 -0.915 0.490 1.950
C11 -1.235 -0.763 2.390
C12 -0.162 -1.398 3.078
C13 0.951 -0.612 3.151
S14 0.703 0.898 2.381
H15 2.320 -1.818 -0.326
H16 0.721 -1.336 0.238
H17 0.898 -2.097 -1.358
H18 2.017 -1.037 -3.431
H19 2.602 0.637 -3.562
H20 3.529 -0.545 -2.641
H21 -0.267 -0.284 -2.851
H22 -0.002 1.475 -2.653
H23 -0.209 2.207 -0.110
H24 -1.844 2.488 -0.703
H25 -1.846 2.391 1.734
H26 -3.082 0.264 0.431
H27 -2.207 -1.203 2.232
H28 -0.218 -2.389 3.501
H29 1.898 -0.833 3.612

0.430 eV higher:
Positions:
C1 1.359 -1.413 -0.643
P2 1.633 0.249 -1.366
C3 2.521 -0.226 -2.902
C4 -0.046 0.512 -2.139
C5 -1.122 0.541 -1.097
O6 -1.978 -0.482 -0.960
C7 -1.201 1.760 -0.202
C8 -1.788 1.453 1.179
O9 -3.111 0.981 1.080
C10 -0.915 0.490 1.950
C11 -1.235 -0.763 2.390
C12 -0.162 -1.398 3.078
C13 0.951 -0.612 3.151
S14 0.703 0.898 2.381
H15 2.320 -1.818 -0.326
H16 0.721 -1.336 0.238
H17 0.898 -2.097 -1.358
H18 2.017 -1.037 -3.431
H19 2.602 0.637 -3.562
H20 3.529 -0.545 -2.641
H21 -0.267 -0.284 -2.851
H22 -0.002 1.475 -2.653
H23 -0.209 2.207 -0.110
H24 -1.844 2.488 -0.703
H25 -1.846 2.391 1.734
H26 -3.082 0.264 0.431
H27 -2.207 -1.203 2.232
H28 -0.218 -2.389 3.501
H29 1.898 -0.833 3.612

**N[C@@H](Cc1ccccc1)C(=O)O**

Relaxed:
Positions:
N1 0.565 -1.091 -1.959
C2 1.190 0.182 -1.601
C3 0.254 1.217 -0.962
C4 -0.497 0.665 0.219
C5 0.106 0.579 1.477
C6 -0.582 0.031 2.553
C7 -1.881 -0.440 2.391
C8 -2.491 -0.356 1.146
C9 -1.801 0.193 0.069
C10 2.408 -0.080 -0.704
O11 2.984 0.796 -0.116
O12 2.795 -1.354 -0.667
H13 0.179 -1.063 -2.891
H14 -0.192 -1.305 -1.320
H15 1.610 0.615 -2.512
H16 -0.454 1.551 -1.721
H17 0.859 2.072 -0.665
H18 1.116 0.947 1.608
H19 -0.104 -0.024 3.521
H20 -2.414 -0.864 3.231
H21 -3.504 -0.711 1.012
H22 -2.288 0.273 -0.895
H23 2.140 -1.830 -1.217

8.611 eV higher:
Positions:
N1 0.522 -1.093 -1.974
C2 1.153 0.222 -1.573
C3 0.371 1.209 -0.896
C4 -0.492 0.651 0.302
C5 0.173 0.599 1.399
C6 -0.544 0.101 2.483
C7 -1.773 -0.446 2.418
C8 -2.355 -0.333 1.275
C9 -1.813 0.122 0.259
C10 2.384 -0.308 -0.781
O11 3.055 0.791 -0.116
O12 2.766 -1.282 -0.540
H13 0.216 -1.061 -2.947
H14 -0.237 -1.239 -1.410
H15 1.581 0.563 -2.516
H16 -0.536 1.619 -1.718
H17 0.905 2.023 -0.595
H18 1.096 0.854 1.618
H19 0.009 -0.102 3.522
H20 -2.524 -0.816 3.296
H21 -3.552 -0.602 1.055
H22 -2.264 0.283 -0.941
H23 2.227 -1.866 -1.309

**C=C[C@@H](C=O)C[C@@H](S)C=C**

Relaxed:
Positions:
C1 2.884 -0.305 -0.365
C2 1.690 -0.575 -0.890
C3 0.643 0.460 -1.186
C4 0.491 0.585 -2.688
O5 -0.546 0.444 -3.286
C6 -0.688 0.153 -0.514
C7 -0.618 0.148 1.011
S8 -0.098 1.766 1.686
C9 -1.914 -0.286 1.615
C10 -2.051 -1.350 2.403
H11 3.605 -1.088 -0.178
H12 3.163 0.707 -0.104
H13 1.429 -1.601 -1.133
H14 1.020 1.428 -0.838
H15 1.427 0.817 -3.226
H16 -1.439 0.873 -0.846
H17 -1.039 -0.828 -0.846
H18 0.175 -0.526 1.341
H19 -1.139 2.457 1.204
H20 -2.781 0.317 1.363
H21 -3.013 -1.632 2.805
H22 -1.199 -1.963 2.669

1.279 eV higher:
Positions:
C1 2.971 -0.313 -0.336
C2 1.707 -0.546 -0.864
C3 0.675 0.465 -1.139
C4 0.515 0.582 -2.715
O5 -0.539 0.442 -3.344
C6 -0.686 0.113 -0.590
C7 -0.516 0.125 1.040
S8 -0.066 1.726 1.666
C9 -1.929 -0.287 1.647
C10 -2.040 -1.303 2.440
H11 3.641 -1.055 -0.182
H12 3.102 0.695 -0.064
H13 1.460 -1.583 -1.168
H14 0.983 1.449 -0.802
H15 1.416 0.872 -3.186
H16 -1.418 0.914 -0.902
H17 -0.984 -0.850 -0.850
H18 0.191 -0.520 1.425
H19 -1.221 2.463 1.202
H20 -2.765 0.358 1.334
H21 -2.902 -1.632 2.839
H22 -1.193 -1.971 2.657